One bond to hydrogen stretched or pressed, calculated positions (Å) and forces (kJ/mol/Å, ±0.9). Atoms in the order of the SMILES, hydrogens last

| molecule | bond | relaxed length (Å) | length (Å) | force on H, away from its neighbour (kJ/mol/Å) | energy above the relaxed shape (kJ/mol) |
| --- | --- | --- | --- | --- | --- |
| OC[C@@H]1CC[C@H]1c1ccco1 | C4–H16 | 1.086 | 0.955 | 632.3 | 36.6 |
| NC(=O)CO/C=C/Br | C7–H14 | 1.075 | 0.946 | 664.5 | 37.8 |

# OC[C@@H]1CC[C@H]1c1ccco1

{"atoms": ["O", "C", "C", "C", "C", "C", "C", "C", "C", "C", "O", "H", "H", "H", "H", "H", "H", "H", "H", "H", "H", "H", "H"],
 "positions": [[-0.629, -1.616, 2.187], [0.004, -0.372, 2.427], [0.714, 0.16, 1.208], [1.386, 1.548, 1.272], [0.91, 1.797, -0.177], [-0.158, 0.708, 0.041], [-0.516, -0.185, -1.076], [-0.144, -0.276, -2.376], [-0.842, -1.404, -2.924], [-1.583, -1.914, -1.915], [-1.403, -1.185, -0.776], [-1.113, -1.554, 1.358], [0.715, -0.543, 3.235], [-0.72, 0.375, 2.774], [1.41, -0.587, 0.822], [2.324, 1.581, 1.449], [0.864, 2.2, 1.975], [1.659, 1.464, -0.895], [0.566, 2.792, -0.447], [-1.062, 1.155, 0.467], [0.541, 0.378, -2.885], [-0.795, -1.779, -3.93], [-2.257, -2.747, -1.839]],
 "forces": [[0.5, -1.3, 2.0], [-0.4, -0.4, -2.7], [-4.9, 5.4, 0.6], [-600.8, -15.4, -106.9], [-6.9, -1.5, 3.5], [-2.5, -0.8, -3.6], [-1.3, -0.3, 2.7], [1.3, -0.8, -2.1], [-0.3, -0.2, 0.5], [-0.7, -1.7, -1.0], [0.3, 1.1, -0.4], [-0.6, 0.4, -1.4], [-0.3, -0.1, 0.4], [-0.2, -0.1, 0.2], [1.3, -0.8, -0.2], [622.0, 18.2, 112.5], [-8.6, -2.2, -3.5], [1.3, -0.4, 0.3], [-0.4, 0.2, -0.9], [1.2, -0.2, -0.1], [-0.3, 0.3, 0.2], [0.0, -0.1, -0.4], [0.3, 0.6, 0.5]]}

# NC(=O)CO/C=C/Br

{"atoms": ["N", "C", "O", "C", "O", "C", "C", "Br", "H", "H", "H", "H", "H", "H"],
 "positions": [[-1.08, 1.427, -1.76], [-1.573, 0.38, -1.067], [-2.693, -0.07, -1.2], [-0.632, -0.251, -0.061], [0.614, 0.425, -0.049], [1.549, -0.064, 0.8], [1.405, -1.107, 1.618], [2.835, -1.626, 2.724], [-1.665, 1.862, -2.447], [-0.139, 1.738, -1.612], [-0.5, -1.299, -0.336], [-1.106, -0.204, 0.921], [2.468, 0.501, 0.748], [0.627, -1.637, 1.708]],
 "forces": [[-1.1, -3.0, 0.7], [0.9, 0.8, 0.8], [-1.1, -0.2, -0.6], [0.2, -0.7, 1.1], [2.4, -1.8, 1.2], [12.1, 5.6, 1.4], [530.2, 372.5, -70.7], [1.8, 0.0, 0.7], [-0.5, 1.1, -0.7], [1.0, 1.1, 0.2], [1.2, -1.3, -0.3], [0.1, 0.2, 1.5], [-2.5, 0.4, -1.6], [-544.7, -374.8, 66.2]]}